Bonds broken and formed, calculated (gas phase, 298.15 K, bond dissociation enthalpies in kcal/mol, ±0.4 kcal/mol):

C=CC=CCS + N -> NCS + C=CC=C
Broken: C-C in C=CC=CCS 96.1, N-H in N 107.2
Formed: C-N in NCS 81.1, C-H in C=CC=C 111.8
ΔH = 203.3 - 192.9 = 10.4 kcal/mol